Computed electron affinities of radicals (gas phase, 298.15 K, ±2 kJ/mol)

| radical | anion | electron affinity (kJ/mol) |
| --- | --- | --- |
| N#C[CH]Cc1cccc(S)c1 | N#C[CH-]Cc1cccc(S)c1 | 168.4 |
| N#Cc1cccc(C[CH]C=O)c1 | N#Cc1cccc(C[CH-]C=O)c1 | 228.3 |
| N#CCCc1cccc([S])c1 | N#CCCc1cccc([S-])c1 | 256.4 |